Proton affinities, computed (gas phase, 298.15 K, from a machine-learned potential, ±2 kJ/mol)

CC(CCCO)C1CC1

ion formed: atom, proton affinity (kJ/mol)
- CC(CCC[OH2+])C1CC1: O, 831.8

CC(CCCO)Cc1ccccc1

- CC(CCC[OH2+])Cc1ccccc1: O, 849.8

CC(CCCO)N(C)C

- CC(CCCO)[NH+](C)C: N, 1001.7

CC(CCCO)S(C)(=O)=O

- CC(CCCO)S(C)(=O)=[OH+]: O, 885.8
- CC(CCC[OH2+])S(C)(=O)=O: O, 884.0

CC(CCCO)[N+](=O)[O-]

- CC(CCC[OH2+])[N+](=O)[O-]: O, 835.4

CC(CCCc1ccccc1)C(=O)O

- CC(CCCc1ccccc1)C(O)=[OH+]: O, 859.6

CC(CCCc1ccccc1)C(=O)OO

- CC(CCCc1ccccc1)C(=[OH+])OO: O, 817.6